A distorted molecule, computed positions (Å), displacements from the relaxed shape (Å), forces (eV/Å, ±0.009) and work on the way back, half of force times distance (eV). Atoms in the order of the SMILES, hydrogens last

Cc1ccc(/C=C/c2ccc(C)cc2)cc1

atom	x (Å)	y (Å)	z (Å)	dx (Å)	dy (Å)	dz (Å)	Fx (eV/Å)	Fy (eV/Å)	Fz (eV/Å)	work (eV)
C1	-5.817	-2.377	1.036	-0.183	0.025	-0.081	6.682	-3.628	4.331	0.832
C2	-4.309	-1.888	0.932	-0.067	-0.023	-0.016	0.870	1.492	0.812	0.053
C3	-4.068	-0.752	0.074	-0.108	0.114	0.058	8.424	-3.062	2.828	0.547
C4	-2.615	-0.285	-0.238	0.062	0.072	-0.108	-4.650	-12.878	12.251	1.269
C5	-1.642	-0.874	0.665	-0.021	-0.036	0.014	2.701	7.257	-6.747	0.206
C6	-0.241	-0.347	0.573	0.004	0.010	0.052	1.417	-0.578	-0.671	0.018
C7	0.251	0.395	-0.455	0.015	0.005	0.031	-1.987	-1.037	0.018	0.017
C8	1.609	0.866	-0.554	-0.001	-0.012	0.062	-2.874	1.213	-4.158	0.135
C9	1.940	1.461	-1.752	-0.093	0.066	0.091	4.828	-0.021	-2.523	0.340
C10	3.410	1.822	-2.063	0.079	-0.035	-0.042	-7.198	-2.930	5.114	0.340
C11	4.252	1.808	-1.083	0.001	-0.021	-0.107	3.239	-0.424	7.924	0.418
C12	5.657	2.345	-1.056	0.014	-0.020	0.098	1.359	-3.322	-3.699	0.139
C13	3.839	1.373	0.345	0.011	0.053	0.091	-3.710	-0.271	-6.004	0.301
C14	2.502	0.903	0.416	-0.032	0.047	-0.019	4.897	-0.805	6.002	0.154
C15	-1.929	-1.663	1.602	-0.021	0.168	0.009	-3.314	-8.478	6.693	0.647
C16	-3.210	-2.330	1.805	-0.018	0.007	0.069	-0.248	7.156	-7.644	0.236
H17	-6.110	-1.962	1.965	-0.018	0.060	-0.066	-1.272	0.502	0.417	-0.013
H18	-6.191	-2.117	0.166	0.076	-0.003	-0.114	-2.763	0.857	-3.695	-0.104
H19	-5.585	-3.521	1.242	0.043	-0.031	0.061	-1.450	2.022	-0.820	0.088
H20	-4.718	-0.415	-0.554	0.042	0.061	0.046	-4.322	2.049	-3.410	0.107
H21	-2.654	0.374	-0.811	-0.153	-0.056	0.039	0.880	10.336	-8.990	0.532
H22	0.592	-0.728	1.240	0.163	-0.057	-0.071	-1.601	0.430	-0.140	0.138
H23	-0.405	0.572	-1.351	0.018	-0.081	-0.045	0.703	0.137	1.063	0.023
H24	1.493	1.392	-2.742	0.157	-0.033	-0.071	-1.281	0.022	0.736	0.127
H25	3.571	2.265	-2.882	-0.062	0.020	0.104	1.432	2.869	-6.483	0.353
H26	5.671	3.373	-0.985	0.001	-0.070	0.001	0.225	2.151	0.537	0.075
H27	6.383	1.815	-0.408	0.048	-0.087	0.046	-0.854	0.537	0.159	0.040
H28	6.100	2.085	-2.109	0.093	-0.096	0.055	-0.558	0.765	1.559	0.020
H29	4.502	1.216	1.114	-0.021	-0.079	0.031	1.425	0.050	1.476	-0.006
H30	2.283	0.405	1.415	0.046	-0.082	0.007	-0.112	0.821	-1.256	0.041
H31	-1.194	-2.236	2.224	-0.086	-0.020	0.012	0.001	1.412	-0.545	0.017
H32	-3.410	-2.958	2.488	-0.028	0.154	0.020	-0.886	-4.646	4.864	0.297

Sum of the work: 7.387 eV. Energy above the relaxed shape: 7.309 eV